Geometry, calculated (gas phase, Å, at the energy minimum)

**C#CC/C=C\C=C\[N+](=O)[O-], C7H7NO2**

17
C#CC/C=C\C=C\[N+](=O)[O-]
H 1.957 -0.270 -4.624
N -2.837 0.463 2.048
C 1.496 0.664 -1.043
H 2.356 1.254 -0.717
C 0.414 -0.862 0.679
C 1.397 -0.565 -0.185
H 2.215 -1.267 -0.288
C -1.680 -0.384 1.826
C -0.754 -0.044 0.928
H 0.488 -1.785 1.240
C 1.676 0.314 -2.453
H -0.908 0.877 0.384
H -1.684 -1.260 2.453
O -3.632 0.069 2.894
C 1.827 -0.001 -3.605
H 0.621 1.301 -0.937
O -2.954 1.494 1.400

Rotational constants (GHz): 3.735, 0.465, 0.432

**O=C(CO)[C@@H](O)c1ccncc1, C8H9NO3**

21
O=C(CO)[C@@H](O)c1ccncc1
C -2.746 -0.528 -0.420
C -1.733 0.420 -0.353
C 0.481 1.171 0.589
C 2.044 -0.533 -0.657
C -0.691 -0.954 1.291
O 3.096 -0.576 -1.576
H -1.787 -2.748 1.738
H 3.134 0.295 -1.990
C -1.751 -1.843 1.147
H 2.377 -0.899 0.319
H 0.097 -1.162 2.004
C -0.674 0.201 0.520
O 1.894 1.759 -1.223
N -2.769 -1.650 0.306
C 1.508 0.866 -0.498
H 0.997 1.023 1.547
H -1.774 1.317 -0.953
H 0.621 2.904 -0.196
O 0.047 2.493 0.465
H -3.583 -0.382 -1.090
H 1.213 -1.173 -0.972

Rotational constants (GHz): 1.572, 0.622, 0.524

**C#Cc1cccc(C(=O)OCN(C)C)c1, C12H13NO2**

28
C#Cc1cccc(C(=O)OCN(C)C)c1
H -1.727 1.309 -3.255
C -2.311 -2.192 2.415
C -1.244 1.979 -2.544
C -0.530 -1.242 1.023
C -3.463 -2.514 2.572
O 2.419 0.121 -0.582
C 0.648 0.509 -2.598
C -0.944 -1.809 2.231
C 1.721 -1.055 1.881
H -1.527 3.001 -2.786
H -1.241 -1.096 0.225
H 0.621 3.767 -1.976
C 0.893 2.739 -1.741
H -1.614 1.745 -1.539
H -0.340 -2.437 4.190
O 0.311 -0.161 -1.334
H 1.725 0.462 -2.719
H 0.635 2.549 -0.691
C 1.311 -1.621 3.080
C 0.799 -0.868 0.852
H 0.133 -0.087 -3.346
N 0.198 1.846 -2.654
H 1.967 2.620 -1.857
H -4.477 -2.798 2.709
H 2.023 -1.768 3.879
C -0.014 -1.997 3.259
C 1.283 -0.251 -0.416
H 2.745 -0.752 1.721

Rotational constants (GHz): 1.007, 0.338, 0.272

**CP(C)c1cccc(C(=O)Oc2cccc(CO)c2)c1, C16H17O3P**

37
CP(C)c1cccc(C(=O)Oc2cccc(CO)c2)c1
H -0.791 -5.180 -0.389
H 2.220 4.441 1.976
H -0.045 -4.806 -4.045
H -1.587 -5.826 -1.823
C -0.219 -3.895 -3.491
C -1.954 3.145 0.456
C -0.097 -2.659 -4.110
H 1.196 -5.764 -1.514
O 0.727 -0.802 0.126
H 2.586 2.076 2.903
C -0.160 -0.101 -0.280
H 1.588 1.263 4.131
C 0.136 1.614 1.459
C -0.572 1.186 0.335
C -0.308 -1.487 -3.389
P 0.650 3.444 3.590
H 2.273 5.246 3.561
H 2.652 2.586 4.599
H -0.218 -0.514 -3.849
C -0.191 2.808 2.095
C -1.616 1.953 -0.175
C -0.641 -1.579 -2.050
H 0.163 -2.602 -5.157
C -0.767 -2.807 -1.414
C -0.691 -5.318 -1.469
H 0.941 5.576 2.454
H -2.157 1.616 -1.046
C 1.996 2.220 3.809
H -1.547 4.478 2.079
O -0.912 -0.392 -1.375
C -1.258 3.560 1.583
C 1.619 4.802 2.811
H -2.769 3.745 0.074
H 0.941 0.986 1.814
O 0.380 -6.195 -1.776
H -1.014 -2.846 -0.363
C -0.556 -3.974 -2.138

Rotational constants (GHz): 0.746, 0.115, 0.106

**NNc1cnncc1Cl, C4H5ClN4**

14
NNc1cnncc1Cl
N 0.548 0.251 -2.647
C -1.036 0.294 -0.855
Cl -2.657 0.579 -0.333
C 1.217 -0.278 -0.504
H 0.553 -1.132 2.929
H 0.834 0.482 2.772
N 1.501 -0.113 -1.787
C -0.682 0.449 -2.187
N -0.350 -0.320 1.373
H 2.036 -0.572 0.133
H -1.423 0.748 -2.916
C -0.062 -0.092 0.052
N 0.731 -0.390 2.268
H -1.208 0.092 1.703

Rotational constants (GHz): 1.566, 1.551, 0.784

**C#C[C@@H]1[C@@H]2CCCC[C@H]2C[C@H]2NCCC[C@@H]12, C15H23N**

39
C#C[C@@H]1[C@@H]2CCCC[C@H]2C[C@H]2NCCC[C@@H]12
H 0.593 -2.903 2.968
H 0.418 0.033 2.170
C -0.459 -1.452 0.851
C 0.738 -1.649 -0.089
C -1.862 1.795 -0.849
H 2.727 -1.107 1.757
C -1.514 -0.515 0.225
H -2.751 1.886 -0.222
C -0.007 -0.972 2.230
C -2.227 -1.193 -0.863
C 0.776 1.834 -1.872
H 0.743 2.999 -0.067
C 0.246 0.524 -1.248
H -0.918 -2.435 0.984
H -1.547 3.633 -1.952
C -0.879 0.801 -0.248
H 0.367 -2.172 -0.976
H -2.253 -0.279 0.998
H -2.200 1.403 -1.811
H -3.324 -2.267 -2.533
C -2.805 -1.764 -1.755
C 1.040 -1.920 2.805
H -1.474 3.837 -0.217
H 2.135 -0.526 -1.277
C 1.324 -0.317 -0.573
H -0.190 -0.084 -2.049
H -0.441 1.260 0.644
H 0.404 1.930 -2.895
C 0.341 3.062 -1.081
H 0.764 3.966 -1.521
H 1.403 -1.553 3.766
H -0.873 -0.909 2.893
N 1.692 -2.552 0.555
C -1.188 3.170 -1.032
H 2.460 -2.736 -0.077
H 1.865 1.794 -1.942
H 1.761 0.250 0.255
C 2.200 -2.069 1.835
H 2.916 -2.801 2.209

Rotational constants (GHz): 0.814, 0.411, 0.349